# Calculated reaction energies (gas phase, 298.15 K, from a machine-learned potential, ±0.8 kcal/mol)

reaction: reaction enthalpy (kcal/mol) | Gibbs energy of reaction (kcal/mol)
CN(C)C(=O)Cc1ccc(F)cc1 + chlorine, ClCl → CN(C)C(=O)Cc1ccc(F)c(Cl)c1 + hydrogen chloride, Cl: -26.8 | -26.1
CSC(NCC(=O)N(C[N+](=O)[O-])c1nc(Cl)no1)NC(F)F + water, O → CSC(NCC(=O)O)NC(F)F + O=[N+]([O-])CNc1nc(Cl)no1: -4.0 | -7.6
CC(C)(C)CC(=O)C(=O)CS(C)(=O)=O + hydrogen cyanide, C#N → CC(C)(C)CC(O)(C#N)C(=O)CS(C)(=O)=O: -10.8 | 1.3
COC1CN(C)CCO1 + chlorine, ClCl → COC1CN(CCl)CCO1 + hydrogen chloride, Cl: -33.9 | -33.6
O=CCNc1cccc(C=O)c1 + methanol, CO → COC(O)c1cccc(NCC=O)c1: -8.0 | 4.8
N#CCc1nccc(-c2ccncc2)n1 + methane, C → hydrogen cyanide, C#N + CCc1nccc(-c2ccncc2)n1: 6.7 | 6.1